# Conformers of Br/C=C/[C@H]1C[C@@H]1c1cccs1 (computed, isolated molecules, atoms numbered as in the SMILES, hydrogens last, machine-learned potential, ±0.004 eV)

conformer,shape,ΔE (eV)
1,C2-C3-C4-C5 23°; C5-C6-C7-C8 25°,0.000
2,C2-C3-C4-C5 -95°; C5-C6-C7-C8 34°,0.012
3,C2-C3-C4-C5 23°; C5-C6-C7-C8 -106°,0.012
4,C2-C3-C4-C5 -96°; C5-C6-C7-C8 -106°,0.016